Calculated effects of one substituent (gas phase, 298.15 K, ±2 kJ/mol):

Bond dissociation enthalpy:

substituent: molecule; product; bond dissociation enthalpy (kJ/mol)
vinyl: C=Cc1cccc(NC(=O)CNC(C)=O)c1; C=Cc1[c]c(NC(=O)CNC(C)=O)ccc1 + [H]; 473.9
methoxycarbonyl: COC(=O)c1cccc(NC(=O)CNC(C)=O)c1; COC(=O)c1[c]c(NC(=O)CNC(C)=O)ccc1 + [H]; 479.9
H: CC(=O)NCC(=O)Nc1ccccc1; CC(=O)NCC(=O)Nc1[c]cccc1 + [H]; 475.4
cyclopropyl: CC(=O)NCC(=O)Nc1cccc(C2CC2)c1; CC(=O)NCC(=O)Nc1[c]c(C2CC2)ccc1 + [H]; 473.5
fluoro: CC(=O)NCC(=O)Nc1cccc(F)c1; CC(=O)NCC(=O)Nc1[c]c(F)ccc1 + [H]; 483.8
trifluoromethyl: CC(=O)NCC(=O)Nc1cccc(C(F)(F)F)c1; CC(=O)NCC(=O)Nc1[c]c(C(F)(F)F)ccc1 + [H]; 479.3
ethyl: CCc1cccc(NC(=O)CNC(C)=O)c1; CCc1[c]c(NC(=O)CNC(C)=O)ccc1 + [H]; 472.9
hydroxy: CC(=O)NCC(=O)Nc1cccc(O)c1; CC(=O)NCC(=O)Nc1[c]c(O)ccc1 + [H]; 475.4
acetoxy: CC(=O)NCC(=O)Nc1cccc(OC(C)=O)c1; CC(=O)NCC(=O)Nc1[c]c(OC(C)=O)ccc1 + [H]; 480.3
methylthio: CSc1cccc(NC(=O)CNC(C)=O)c1; CSc1[c]c(NC(=O)CNC(C)=O)ccc1 + [H]; 469.1
methylsulfonyl: CC(=O)NCC(=O)Nc1cccc(S(C)(=O)=O)c1; CC(=O)NCC(=O)Nc1[c]c(S(C)(=O)=O)ccc1 + [H]; 476.7
acetyl: CC(=O)NCC(=O)Nc1cccc(C(C)=O)c1; CC(=O)NCC(=O)Nc1[c]c(C(C)=O)ccc1 + [H]; 469.1
methoxy: COc1cccc(NC(=O)CNC(C)=O)c1; COc1[c]c(NC(=O)CNC(C)=O)ccc1 + [H]; 471.5
hydroxymethyl: CC(=O)NCC(=O)Nc1cccc(CO)c1; CC(=O)NCC(=O)Nc1[c]c(CO)ccc1 + [H]; 473.7
cyano: CC(=O)NCC(=O)Nc1cccc(C#N)c1; CC(=O)NCC(=O)Nc1[c]c(C#N)ccc1 + [H]; 480.9
carbamoyl: CC(=O)NCC(=O)Nc1cccc(C(N)=O)c1; CC(=O)NCC(=O)Nc1[c]c(C(N)=O)ccc1 + [H]; 461.5
aminomethyl: CC(=O)NCC(=O)Nc1cccc(CN)c1; CC(=O)NCC(=O)Nc1[c]c(CN)ccc1 + [H]; 471.3
nitro: CC(=O)NCC(=O)Nc1cccc([N+](=O)[O-])c1; CC(=O)NCC(=O)Nc1[c]c([N+](=O)[O-])ccc1 + [H]; 486.3
chloro: CC(=O)NCC(=O)Nc1cccc(Cl)c1; CC(=O)NCC(=O)Nc1[c]c(Cl)ccc1 + [H]; 480.5
bromo: CC(=O)NCC(=O)Nc1cccc(Br)c1; CC(=O)NCC(=O)Nc1[c]c(Br)ccc1 + [H]; 478.5

Deprotonation enthalpy:

substituent: molecule; product; deprotonation enthalpy (kJ/mol)
cyanomethyl: N#CCC(NCl)C(=O)O; N#CCC(NCl)C(=O)[O-]; 1347.9
4-fluorophenyl: O=C(O)C(NCl)c1ccc(F)cc1; O=C([O-])C(NCl)c1ccc(F)cc1; 1363.8
benzyl: O=C(O)C(Cc1ccccc1)NCl; O=C([O-])C(Cc1ccccc1)NCl; 1376.3
acetoxy: CC(=O)OC(NCl)C(=O)O; CC(=O)OC(NCl)C(=O)[O-]; 1361.0
4-aminophenyl: Nc1ccc(C(NCl)C(=O)O)cc1; Nc1ccc(C(NCl)C(=O)[O-])cc1; 1384.8
H: O=C(O)CNCl; O=C([O-])CNCl; 1392.5

Proton affinity:

substituent: molecule; product; proton affinity (kJ/mol)
ethyl: CCc1ccc2nc(SC)[nH]c2c1; CCc1ccc2[nH+]c(SC)[nH]c2c1; 967.9
bromo: CSc1nc2ccc(Br)cc2[nH]1; CSc1[nH]c2cc(Br)ccc2[nH+]1; 943.9
H: CSc1nc2ccccc2[nH]1; CSc1[nH]c2ccccc2[nH+]1; 959.1
acetamido: CSc1nc2ccc(NC(C)=O)cc2[nH]1; CSc1[nH]c2cc(NC(C)=O)ccc2[nH+]1; 969.2
trifluoromethyl: CSc1nc2ccc(C(F)(F)F)cc2[nH]1; CSc1[nH]c2cc(C(F)(F)F)ccc2[nH+]1; 931.7
isopropyl: CSc1nc2ccc(C(C)C)cc2[nH]1; CSc1[nH]c2cc(C(C)C)ccc2[nH+]1; 969.2
carbamoyl: CSc1nc2ccc(C(N)=O)cc2[nH]1; CSc1[nH]c2cc(C(N)=O)ccc2[nH+]1; 947.3
methoxycarbonyl: COC(=O)c1ccc2nc(SC)[nH]c2c1; COC(=O)c1ccc2[nH+]c(SC)[nH]c2c1; 948.7
nitro: CSc1nc2ccc([N+](=O)[O-])cc2[nH]1; CSc1[nH]c2cc([N+](=O)[O-])ccc2[nH+]1; 917.3
mercapto: CSc1nc2ccc(S)cc2[nH]1; CSc1[nH]c2cc(S)ccc2[nH+]1; 954.9
phenyl: CSc1nc2ccc(-c3ccccc3)cc2[nH]1; CSc1[nH]c2cc(-c3ccccc3)ccc2[nH+]1; 964.6
fluoro: CSc1nc2ccc(F)cc2[nH]1; CSc1[nH]c2cc(F)ccc2[nH+]1; 945.1
aminomethyl: CSc1nc2ccc(CN)cc2[nH]1; CSc1[nH]c2cc(CN)ccc2[nH+]1; 972.7
cyclopropyl: CSc1nc2ccc(C3CC3)cc2[nH]1; CSc1[nH]c2cc(C3CC3)ccc2[nH+]1; 969.9
methoxy: COc1ccc2nc(SC)[nH]c2c1; COc1ccc2[nH+]c(SC)[nH]c2c1; 969.3
methylthio: CSc1ccc2nc(SC)[nH]c2c1; CSc1ccc2[nH+]c(SC)[nH]c2c1; 964.1
methyl: CSc1nc2ccc(C)cc2[nH]1; CSc1[nH]c2cc(C)ccc2[nH+]1; 967.1
carboxy: CSc1nc2ccc(C(=O)O)cc2[nH]1; CSc1[nH]c2cc(C(=O)O)ccc2[nH+]1; 942.1
chloro: CSc1nc2ccc(Cl)cc2[nH]1; CSc1[nH]c2cc(Cl)ccc2[nH+]1; 943.8
tert-butyl: CSc1nc2ccc(C(C)(C)C)cc2[nH]1; CSc1[nH]c2cc(C(C)(C)C)ccc2[nH+]1; 971.1